## Conformers (computed, gas phase, atoms numbered as in the SMILES, hydrogens last, ±0.1 kcal/mol)

### NCN1C[C@H](S)[C@@H]2CCCC[C@H]21

| conformer | shape | relative energy (kcal/mol) |
| --- | --- | --- |
| 1 | H13-N1-C2-N3 60°; N1-C2-N3-C4 66°; C4-C5-S6-H20 177°; C5 on C7 equatorial; N3 on C12 equatorial | 0.00 |
| 2 | H13-N1-C2-N3 -68°; N1-C2-N3-C4 -65°; C4-C5-S6-H20 178°; C5 on C7 equatorial; N3 on C12 equatorial | 0.44 |
| 3 | H13-N1-C2-N3 66°; N1-C2-N3-C4 -68°; C4-C5-S6-H20 -57°; C5 on C7 equatorial; N3 on C12 equatorial | 0.49 |
| 4 | H13-N1-C2-N3 -59°; N1-C2-N3-C4 67°; C4-C5-S6-H20 57°; C5 on C7 equatorial; N3 on C12 equatorial | 0.72 |
| 5 | H13-N1-C2-N3 -155°; N1-C2-N3-C4 62°; C4-C5-S6-H20 176°; C5 on C7 equatorial; N3 on C12 equatorial | 0.93 |

### NCN1C[C@H](S)[C@@H]2CCCC[C@@H]21

| conformer | shape | relative energy (kcal/mol) |
| --- | --- | --- |
| 1 | H13-N1-C2-N3 -175°; N1-C2-N3-C4 67°; C4-C5-S6-H20 -54°; C5 on C7 equatorial; N3 on C12 axial | 0.00 |
| 2 | H13-N1-C2-N3 -66°; N1-C2-N3-C4 70°; C4-C5-S6-H20 73°; C5 on C7 equatorial; N3 on C12 axial | 0.01 |
| 3 | H13-N1-C2-N3 -88°; N1-C2-N3-C4 -63°; C4-C5-S6-H20 169°; C5 on C7 equatorial; N3 on C12 axial | 0.70 |
| 4 | H13-N1-C2-N3 178°; N1-C2-N3-C4 163°; C4-C5-S6-H20 -57°; C5 on C7 equatorial; N3 on C12 axial | 1.68 |
| 5 | H13-N1-C2-N3 179°; N1-C2-N3-C4 157°; C4-C5-S6-H20 170°; C5 on C7 equatorial; N3 on C12 axial | 2.38 |

### NCN1C[C@]23CC[C@@](S)(C=O)C[C@H]2C[C@H]13

| conformer | shape | relative energy (kcal/mol) |
| --- | --- | --- |
| 1 | H16-N1-C2-N3 67°; N1-C2-N3-C4 176°; C7-C8-S9-H26 -173°; C7-C8-C10-O11 1° | 0.00 |
| 2 | H16-N1-C2-N3 66°; N1-C2-N3-C4 -179°; C7-C8-S9-H26 -167°; C7-C8-C10-O11 1° | 0.57 |
| 3 | H16-N1-C2-N3 -51°; N1-C2-N3-C4 -179°; C7-C8-S9-H26 177°; C7-C8-C10-O11 131° | 0.63 |
| 4 | H16-N1-C2-N3 -67°; N1-C2-N3-C4 177°; C7-C8-S9-H26 -67°; C7-C8-C10-O11 108° | 0.82 |
| 5 | H16-N1-C2-N3 156°; N1-C2-N3-C4 -50°; C7-C8-S9-H26 59°; C7-C8-C10-O11 -8° | 1.51 |

### NCN1CC[C@H]2CCCC[C@]21CC[C@H]1S[C@H]2C[C@@H]12

| conformer | shape | relative energy (kcal/mol) |
| --- | --- | --- |
| 1 | H19-N1-C2-N3 -48°; N1-C2-N3-C4 -74°; C10-C11-C12-C13 175°; C11-C12-C13-C14 173°; C12-C13-C14-S15 -174° | 0.00 |
| 2 | H19-N1-C2-N3 -48°; N1-C2-N3-C4 -76°; C10-C11-C12-C13 55°; C11-C12-C13-C14 164°; C12-C13-C14-S15 -179° | 2.95 |
| 3 | H19-N1-C2-N3 -50°; N1-C2-N3-C4 -76°; C10-C11-C12-C13 60°; C11-C12-C13-C14 -101°; C12-C13-C14-S15 -170° | 5.24 |
| 4 | H19-N1-C2-N3 -49°; N1-C2-N3-C4 -75°; C10-C11-C12-C13 56°; C11-C12-C13-C14 169°; C12-C13-C14-S15 -57° | 5.32 |
| 5 | H19-N1-C2-N3 168°; N1-C2-N3-C4 62°; C10-C11-C12-C13 55°; C11-C12-C13-C14 171°; C12-C13-C14-S15 -177° | 5.36 |

### NCN1CC[C@H]2CCCC[C@@]21CC[C@H]1S[C@H]2C[C@@H]12

| conformer | shape | relative energy (kcal/mol) |
| --- | --- | --- |
| 1 | H19-N1-C2-N3 -178°; N1-C2-N3-C4 65°; C10-C11-C12-C13 175°; C11-C12-C13-C14 167°; C12-C13-C14-S15 -177°; C5 on C6 equatorial; C12 on C11 axial; N3 on C11 equatorial | 0.00 |
| 2 | H19-N1-C2-N3 -156°; N1-C2-N3-C4 -59°; C10-C11-C12-C13 172°; C11-C12-C13-C14 171°; C12-C13-C14-S15 63°; C5 on C6 equatorial; C12 on C11 axial; N3 on C11 equatorial | 0.87 |
| 3 | H19-N1-C2-N3 -59°; N1-C2-N3-C4 172°; C10-C11-C12-C13 -40°; C11-C12-C13-C14 179°; C12-C13-C14-S15 -63°; C5 on C6 equatorial; C12 on C11 axial; N3 on C11 equatorial | 1.35 |
| 4 | H19-N1-C2-N3 -176°; N1-C2-N3-C4 73°; C10-C11-C12-C13 -79°; C11-C12-C13-C14 66°; C12-C13-C14-S15 55°; C5 on C6 equatorial; C12 on C11 axial; N3 on C11 equatorial | 1.51 |
| 5 | H19-N1-C2-N3 68°; N1-C2-N3-C4 -68°; C10-C11-C12-C13 177°; C11-C12-C13-C14 164°; C12-C13-C14-S15 -176°; C5 on C6 equatorial; C12 on C11 axial; N3 on C11 equatorial | 1.56 |

### NCN1CCC[C@H](C(=O)OCOc2nnc3c(n2)OCCC3)C1

| conformer | shape | relative energy (kcal/mol) |
| --- | --- | --- |
| 1 | H24-N1-C2-N3 175°; N1-C2-N3-C4 165°; C6-C7-C8-O9 -74°; C7-C8-O10-C11 180°; C8-O10-C11-O12 -87°; C2 on N3 axial; C8 on C7 equatorial | 0.00 |
| 2 | H24-N1-C2-N3 158°; N1-C2-N3-C4 -64°; C6-C7-C8-O9 123°; C7-C8-O10-C11 166°; C8-O10-C11-O12 -132°; C2 on N3 axial; C8 on C7 equatorial | 1.17 |
| 3 | H24-N1-C2-N3 84°; N1-C2-N3-C4 -72°; C6-C7-C8-O9 113°; C7-C8-O10-C11 -178°; C8-O10-C11-O12 82°; C2 on N3 axial; C8 on C7 equatorial | 1.78 |
| 4 | H24-N1-C2-N3 173°; N1-C2-N3-C4 -64°; C6-C7-C8-O9 -4°; C7-C8-O10-C11 160°; C8-O10-C11-O12 -72° | 2.86 |
| 5 | H24-N1-C2-N3 -71°; N1-C2-N3-C4 -166°; C6-C7-C8-O9 138°; C7-C8-O10-C11 178°; C8-O10-C11-O12 -82° | 3.57 |